# Geometry, calculated (isolated molecules, Å, at the energy minimum)

## O[C@H]1CCCC[C@]2(F)CC[C@@H](C(F)(F)F)[C@H]2C1, C12H18F4O

Rotational constants (GHz): 0.680, 0.361, 0.274

35
C12H18F4O
O 1.5232 -1.5236 2.8113
C 1.0194 -1.3929 1.4828
C -0.2646 -2.2066 1.4620
C -0.7150 -2.7259 0.0868
C -1.9096 -2.0130 -0.5450
C -1.6290 -0.7296 -1.3168
C -1.0424 0.4358 -0.5377
F -1.6976 0.4955 0.7038
C -1.3246 1.7704 -1.2246
C -0.2289 2.6964 -0.7289
C 0.9809 1.7750 -0.8482
C 2.2439 2.3696 -0.2845
F 2.6117 3.4426 -1.0010
F 3.2717 1.5064 -0.3270
F 2.1233 2.7811 0.9834
C 0.5045 0.3971 -0.2984
C 0.9120 0.0899 1.1465
H 2.2729 -0.9327 2.9090
H 1.7292 -1.8531 0.7813
H -0.0646 -3.0606 2.1085
H -1.0625 -1.6342 1.9367
H 0.1280 -2.7317 -0.6116
H -0.9982 -3.7718 0.2073
H -2.6497 -1.8062 0.2297
H -2.3865 -2.6973 -1.2493
H -0.9598 -0.9344 -2.1574
H -2.5730 -0.3882 -1.7489
H -1.2365 1.6392 -2.3058
H -2.3386 2.0945 -1.0009
H -0.1255 3.6094 -1.3106
H -0.3967 2.9639 0.3149
H 1.2023 1.6497 -1.9112
H 0.9318 -0.3804 -0.9342
H 0.2415 0.5696 1.8571
H 1.9070 0.4962 1.3209

## O[C@H]1CCCC[C@@]2(F)CC[C@H](C(F)(F)F)[C@H]2C1, C12H18F4O

Rotational constants (GHz): 0.676, 0.364, 0.273

35
C12H18F4O
O 1.9417 -0.0921 -2.8010
C 0.9492 0.5043 -1.9700
C -0.4530 0.1706 -2.4617
C -0.8148 -1.3166 -2.4028
C -1.7115 -1.7181 -1.2334
C -1.0941 -1.7484 0.1643
C -0.8873 -0.4301 0.8962
F -2.0875 0.3024 0.7712
C -0.6827 -0.6561 2.3906
C -0.0862 0.6480 2.8944
C 0.9316 0.9516 1.7981
C 1.3923 2.3840 1.7973
F 2.0048 2.7002 2.9466
F 0.3786 3.2455 1.6434
F 2.2641 2.6319 0.8074
C 0.2575 0.5358 0.4708
C 1.2592 0.0244 -0.5652
H 1.8278 0.2432 -3.6925
H 1.0662 1.5947 -1.9837
H -1.1829 0.7567 -1.8971
H -0.5206 0.5289 -3.4924
H 0.0989 -1.9158 -2.4041
H -1.3457 -1.5829 -3.3176
H -2.0769 -2.7282 -1.4288
H -2.5920 -1.0734 -1.2146
H -1.7677 -2.3251 0.8029
H -0.1504 -2.2976 0.1533
H 0.0326 -1.4720 2.5248
H -1.6196 -0.9396 2.8653
H 0.3672 0.5730 3.8798
H -0.8519 1.4233 2.9216
H 1.8276 0.3466 1.9564
H -0.2482 1.4157 0.0680
H 1.3140 -1.0646 -0.5666
H 2.2594 0.3796 -0.3208

## C#CCNC(=O)CCc1ccccc1, C12H13NO

Rotational constants (GHz): 0.812, 0.577, 0.409

27
C12H13NO
C -3.4045 -2.5944 -0.4337
C -2.2069 -2.5429 -0.5499
C -0.7563 -2.4491 -0.6823
N -0.1910 -1.7637 0.4666
C 1.1519 -1.5755 0.5252
O 1.9117 -2.1066 -0.2683
C 1.6408 -0.6377 1.6049
C 2.1170 0.6739 0.9613
C 0.9996 1.3462 0.2116
C 0.8264 1.1233 -1.1546
C -0.2566 1.6740 -1.8319
C -1.1826 2.4561 -1.1505
C -1.0170 2.6886 0.2110
C 0.0667 2.1360 0.8846
H -4.4602 -2.6485 -0.3377
H -0.4999 -1.9193 -1.6028
H -0.3142 -3.4414 -0.7526
H -0.7912 -1.1497 0.9883
H 2.4695 -1.1237 2.1173
H 0.8533 -0.4333 2.3316
H 2.4997 1.3332 1.7405
H 2.9376 0.4452 0.2821
H 1.5413 0.5061 -1.6839
H -0.3761 1.4933 -2.8911
H -2.0237 2.8854 -1.6759
H -1.7280 3.3027 0.7457
H 0.1929 2.3218 1.9444

## Nc1ccc(CSC(=O)Cc2ccccc2)cc1, C15H15NOS

Rotational constants (GHz): 0.491, 0.262, 0.202

33
C15H15NOS
N 3.3023 2.6005 1.9998
C 2.6563 2.2271 0.8180
C 2.6572 0.8962 0.3966
C 1.9667 0.5156 -0.7452
C 1.2567 1.4516 -1.4976
C 0.4864 1.0381 -2.7131
S -1.2245 0.5484 -2.3348
C -0.9853 -1.1740 -2.0160
O 0.0638 -1.7524 -2.1692
C -2.2315 -1.8506 -1.4782
C -2.1627 -1.9023 0.0285
C -1.2907 -2.7890 0.6602
C -1.2004 -2.8171 2.0462
C -1.9786 -1.9572 2.8153
C -2.8451 -1.0679 2.1913
C -2.9336 -1.0394 0.8033
C 1.2586 2.7785 -1.0718
C 1.9472 3.1669 0.0684
H 4.0672 1.9992 2.2573
H 3.5757 3.5685 2.0308
H 3.1997 0.1563 0.9710
H 1.9705 -0.5203 -1.0559
H 0.3992 1.8554 -3.4264
H 0.9382 0.1796 -3.2066
H -3.1198 -1.3067 -1.7974
H -2.2574 -2.8552 -1.8984
H -0.6784 -3.4495 0.0607
H -0.5229 -3.5095 2.5258
H -1.9086 -1.9794 3.8935
H -3.4506 -0.3955 2.7823
H -3.6031 -0.3410 0.3184
H 0.7136 3.5224 -1.6396
H 1.9338 4.2027 0.3826